Reaction energies, calculated (isolated molecules, 298.15 K, ±0.03 eV):

reaction	type	reaction enthalpy (eV)	ΔG (eV)
CCC(=N)Cc1ccco1 + chlorine (ClCl) = CCC(=N)Cc1cc(Cl)co1 + hydrogen chloride (Cl)	chlorination of the aromatic ring	-1.148	-1.126
CCC(=N)Cc1ccco1 + chlorine (ClCl) = N=C(CCCl)Cc1ccco1 + hydrogen chloride (Cl)	chlorination of a saturated carbon	-1.265	-1.249
CCC(=N)Cc1ccco1 + hydrogen ([H][H]) = CCC(N)Cc1ccco1	hydrogenation of the C=N bond	-0.946	-0.568
CCC(=N)Cc1ccco1 + chlorine (ClCl) = CCC(=N)C(Cl)c1ccco1 + hydrogen chloride (Cl)	chlorination of a saturated carbon	-1.182	-1.148